# Conformers, computed (isolated molecules, atoms numbered as in the SMILES, hydrogens last, ±0.4 kJ/mol)

## C#C[C@@H]1C=CCC[C@@H]1C=O

conformer: shape | ΔE (kJ/mol)
1: C7-C8-C9-O10 13° | 0.0
2: C7-C8-C9-O10 23° | 0.4

## C#C[C@@H]1C=CCC[C@H]1C=O

1: C7-C8-C9-O10 132° | 0.0
2: C7-C8-C9-O10 -3° | 0.1
3: C7-C8-C9-O10 106° | 0.6
4: C7-C8-C9-O10 -20° | 0.7

## N#CCC(=O)/C=C\[C@@H](O)[SiH3]

1: C2-C3-C4-O5 149°; C3-C4-C6-C7 179°; C6-C7-C8-O9 -33°; C7-C8-O9-H16 53°; hydrogen bond O9-H···O5 1.78 Å | 0.0
2: C2-C3-C4-O5 141°; C3-C4-C6-C7 -171°; C6-C7-C8-O9 160°; C7-C8-O9-H16 -179° | 1.1
3: C2-C3-C4-O5 -169°; C3-C4-C6-C7 -174°; C6-C7-C8-O9 160°; C7-C8-O9-H16 -178° | 1.7
4: C2-C3-C4-O5 1°; C3-C4-C6-C7 175°; C6-C7-C8-O9 -33°; C7-C8-O9-H16 55°; hydrogen bond O9-H···O5 1.79 Å | 2.9
5: C2-C3-C4-O5 143°; C3-C4-C6-C7 166°; C6-C7-C8-O9 68°; C7-C8-O9-H16 -72°; hydrogen bond O9-H···O5 1.96 Å | 9.4

## C=CC/C=C/c1cccc(C(=O)OC)c1

1: C1-C2-C3-C4 117°; C2-C3-C4-C5 119°; C4-C5-C6-C7 14°; C9-C10-C11-O12 180°; C10-C11-O13-C14 -180° | 0.0
2: C1-C2-C3-C4 117°; C2-C3-C4-C5 117°; C4-C5-C6-C7 -169°; C9-C10-C11-O12 -178°; C10-C11-O13-C14 -180° | 0.0
3: C1-C2-C3-C4 116°; C2-C3-C4-C5 116°; C4-C5-C6-C7 170°; C9-C10-C11-O12 177°; C10-C11-O13-C14 180° | 0.1
4: C1-C2-C3-C4 117°; C2-C3-C4-C5 121°; C4-C5-C6-C7 -162°; C9-C10-C11-O12 1°; C10-C11-O13-C14 180° | 0.3
5: C1-C2-C3-C4 118°; C2-C3-C4-C5 115°; C4-C5-C6-C7 166°; C9-C10-C11-O12 -3°; C10-C11-O13-C14 179° | 0.4

## CC(=O)O[C@@H]1C[C@H](c2ccccc2)OC1=O

1: C1-C2-O4-C5 177°; C2-O4-C5-C6 68°; C6-C7-C8-C9 111° | 0.0
2: C1-C2-O4-C5 -179°; C2-O4-C5-C6 -83°; C6-C7-C8-C9 -81° | 0.7
3: C1-C2-O4-C5 -173°; C2-O4-C5-C6 -150°; C6-C7-C8-C9 96° | 1.2
4: C1-C2-O4-C5 177°; C2-O4-C5-C6 -77°; C6-C7-C8-C9 64° | 3.7

## COC(=O)CN(C)/C=C\c1ccc([N+](=O)[O-])cc1

1: C1-O2-C3-O4 2°; O2-C3-C5-N6 169°; C3-C5-N6-C7 84°; C5-N6-C8-C9 39°; C8-C9-C10-C11 37° | 0.0
2: C1-O2-C3-O4 -2°; O2-C3-C5-N6 -177°; C3-C5-N6-C7 -81°; C5-N6-C8-C9 -42°; C8-C9-C10-C11 -32° | 0.2
3: C1-O2-C3-O4 0°; O2-C3-C5-N6 -177°; C3-C5-N6-C7 73°; C5-N6-C8-C9 -172°; C8-C9-C10-C11 -157° | 5.6